**Calculated bonds broken and formed (isolated molecules, 298.15 K, bond dissociation enthalpies in kJ/mol, machine-learned potential, ±2 kJ/mol)**

NC(=O)C[SiH2]c1ccncc1 + methane (C) → acetamide (CC(N)=O) + C[SiH2]c1ccncc1: ΔH 11.8 kJ/mol
  broken: C-C in NC(=O)C[SiH2]c1ccncc1 365.5, C-H in methane (C) 438.0
  formed: C-C in acetamide (CC(N)=O) 366.9, C-H in C[SiH2]c1ccncc1 424.8

NC(=O)[SiH2]CC1CCC1 + hydrogen ([H][H]) → formamide (NC=O) + [SiH3]CC1CCC1: ΔH -13.3 kJ/mol
  broken: C-Si in NC(=O)[SiH2]CC1CCC1 330.3, H-H in hydrogen ([H][H]) 435.4
  formed: C-H in formamide (NC=O) 392.6, Si-H in [SiH3]CC1CCC1 386.4

NC[SiH2]Cc1ccccc1 + hydrogen sulfide (S) → SCc1ccccc1 + NC[SiH3]: ΔH 60.5 kJ/mol
  broken: C-Si in NC[SiH2]Cc1ccccc1 328.0, S-H in hydrogen sulfide (S) 380.5
  formed: C-S in SCc1ccccc1 260.7, Si-H in NC[SiH3] 387.3